Effects of one substituent, calculated (gas phase, 298.15 K, ±2 kJ/mol)

Bond dissociation enthalpy:

substituent	molecule	product	bond dissociation enthalpy (kJ/mol)
vinyl	C=CCOP(=O)(OC)OC	[CH2]C=C + COP([O])(=O)OC	321
ethynyl	C#CCOP(=O)(OC)OC	C#C[CH2] + COP([O])(=O)OC	321
2-thienyl	COP(=O)(OC)OCc1cccs1	COP([O])(=O)OC + [CH2]c1cccs1	322
isopropenyl	C=C(C)COP(=O)(OC)OC	[CH2]C(=C)C + COP([O])(=O)OC	328
cyano	COP(=O)(OC)OCC#N	COP([O])(=O)OC + [CH2]C#N	330
4-(trifluoromethyl)phenyl	COP(=O)(OC)OCc1ccc(C(F)(F)F)cc1	COP([O])(=O)OC + [CH2]c1ccc(C(F)(F)F)cc1	332
4-chlorophenyl	COP(=O)(OC)OCc1ccc(Cl)cc1	COP([O])(=O)OC + [CH2]c1ccc(Cl)cc1	333
phenyl	COP(=O)(OC)OCc1ccccc1	COP([O])(=O)OC + [CH2]c1ccccc1	334
4-aminophenyl	COP(=O)(OC)OCc1ccc(N)cc1	COP([O])(=O)OC + [CH2]c1ccc(N)cc1	334
4-fluorophenyl	COP(=O)(OC)OCc1ccc(F)cc1	COP([O])(=O)OC + [CH2]c1ccc(F)cc1	336
methylthio	COP(=O)(OC)OCSC	COP([O])(=O)OC + [CH2]SC	352
acetyl	COP(=O)(OC)OCC(C)=O	COP([O])(=O)OC + [CH2]C(C)=O	354
silyl	COP(=O)(OC)OC[SiH3]	COP([O])(=O)OC + [CH2][SiH3]	354
dimethylphosphino	COP(=O)(OC)OCP(C)C	COP([O])(=O)OC + [CH2]P(C)C	358
carboxy	COP(=O)(OC)OCC(=O)O	COP([O])(=O)OC + [CH2]C(=O)O	359
methoxycarbonyl	COC(=O)COP(=O)(OC)OC	[CH2]C(=O)OC + COP([O])(=O)OC	360
chloro	COP(=O)(OC)OCCl	COP([O])(=O)OC + [CH2]Cl	373
bromo	COP(=O)(OC)OCBr	COP([O])(=O)OC + [CH2]Br	374
carbamoyl	COP(=O)(OC)OCC(N)=O	COP([O])(=O)OC + [CH2]C(N)=O	374
methylsulfinyl	COP(=O)(OC)OCS(C)=O	COP([O])(=O)OC + [CH2]S(C)=O	375
dihydroxyboryl	COP(=O)(OC)OCB(O)O	COP([O])(=O)OC + [CH2]B(O)O	376
H	COP(=O)(OC)OC	[CH3] + COP([O])(=O)OC	376
cyclopropyl	COP(=O)(OC)OCC1CC1	COP([O])(=O)OC + [CH2]C1CC1	379
trifluoromethyl	COP(=O)(OC)OCC(F)(F)F	COP([O])(=O)OC + [CH2]C(F)(F)F	379
nitro	COP(=O)(OC)OC[N+](=O)[O-]	COP([O])(=O)OC + [CH2][N+](=O)[O-]	380
chloromethyl	COP(=O)(OC)OCCCl	COP([O])(=O)OC + [CH2]CCl	382
amino	COP(=O)(OC)OCN	COP([O])(=O)OC + [CH2]N	383
methylsulfonyl	COP(=O)(OC)OCS(C)(=O)=O	COP([O])(=O)OC + [CH2]S(C)(=O)=O	385
difluoromethyl	COP(=O)(OC)OCC(F)F	COP([O])(=O)OC + [CH2]C(F)F	385
fluoromethyl	COP(=O)(OC)OCCF	COP([O])(=O)OC + [CH2]CF	385
methyl	CCOP(=O)(OC)OC	[CH2]C + COP([O])(=O)OC	386
methoxymethyl	COCCOP(=O)(OC)OC	[CH2]COC + COP([O])(=O)OC	386
carboxymethyl	COP(=O)(OC)OCCC(=O)O	COP([O])(=O)OC + [CH2]CC(=O)O	387
ethyl	CCCOP(=O)(OC)OC	[CH2]CC + COP([O])(=O)OC	388
allyl	C=CCCOP(=O)(OC)OC	[CH2]CC=C + COP([O])(=O)OC	389
isopropyl	COP(=O)(OC)OCC(C)C	COP([O])(=O)OC + [CH2]C(C)C	389
tert-butyl	COP(=O)(OC)OCC(C)(C)C	COP([O])(=O)OC + [CH2]C(C)(C)C	393
phenoxy	COP(=O)(OC)OCOc1ccccc1	COP([O])(=O)OC + [CH2]Oc1ccccc1	394
hydroxymethyl	COP(=O)(OC)OCCO	COP([O])(=O)OC + [CH2]CO	401
2-hydroxyethyl	COP(=O)(OC)OCCCO	COP([O])(=O)OC + [CH2]CCO	405

substituent	molecule	product	bond dissociation enthalpy (kJ/mol)
tert-butyl	CC(=O)C1CC(=O)N(C(C)(C)C)C1	CC(=O)C1[CH]N(C(C)(C)C)C(=O)C1 + [H]	383
benzyl	CC(=O)C1CC(=O)N(Cc2ccccc2)C1	CC(=O)C1[CH]N(Cc2ccccc2)C(=O)C1 + [H]	383
ethyl	CCN1CC(C(C)=O)CC1=O	CCN1[CH]C(C(C)=O)CC1=O + [H]	384
isopropyl	CC(=O)C1CC(=O)N(C(C)C)C1	CC(=O)C1[CH]N(C(C)C)C(=O)C1 + [H]	384
methyl	CC(=O)C1CC(=O)N(C)C1	CC(=O)C1[CH]N(C)C(=O)C1 + [H]	385
aminomethyl	CC(=O)C1CC(=O)N(CN)C1	CC(=O)C1[CH]N(CN)C(=O)C1 + [H]	385
amino	CC(=O)C1CC(=O)N(N)C1	CC(=O)C1[CH]N(N)C(=O)C1 + [H]	386
dimethylamino	CC(=O)C1CC(=O)N(N(C)C)C1	CC(=O)C1[CH]N(N(C)C)C(=O)C1 + [H]	386
hydroxymethyl	CC(=O)C1CC(=O)N(CO)C1	CC(=O)C1[CH]N(CO)C(=O)C1 + [H]	387
methylthio	CSN1CC(C(C)=O)CC1=O	CSN1[CH]C(C(C)=O)CC1=O + [H]	388
cyclopropyl	CC(=O)C1CC(=O)N(C2CC2)C1	CC(=O)C1[CH]N(C2CC2)C(=O)C1 + [H]	388
phenyl	CC(=O)C1CC(=O)N(c2ccccc2)C1	CC(=O)C1[CH]N(c2ccccc2)C(=O)C1 + [H]	388
hydroxy	CC(=O)C1CC(=O)N(O)C1	CC(=O)C1[CH]N(O)C(=O)C1 + [H]	388
vinyl	C=CN1CC(C(C)=O)CC1=O	C=CN1[CH]C(C(C)=O)CC1=O + [H]	389
methoxy	CON1CC(C(C)=O)CC1=O	CON1[CH]C(C(C)=O)CC1=O + [H]	389
H	CC(=O)C1CNC(=O)C1	CC(=O)C1[CH]NC(=O)C1 + [H]	390
acetoxy	CC(=O)ON1CC(C(C)=O)CC1=O	CC(=O)ON1[CH]C(C(C)=O)CC1=O + [H]	391
mercapto	CC(=O)C1CC(=O)N(S)C1	CC(=O)C1[CH]N(S)C(=O)C1 + [H]	391
bromo	CC(=O)C1CC(=O)N(Br)C1	CC(=O)C1[CH]N(Br)C(=O)C1 + [H]	392
ethynyl	C#CN1CC(C(C)=O)CC1=O	C#CN1[CH]C(C(C)=O)CC1=O + [H]	392
acetyl	CC(=O)C1CC(=O)N(C(C)=O)C1	CC(=O)C1[CH]N(C(C)=O)C(=O)C1 + [H]	392
acetamido	CC(=O)NN1CC(C(C)=O)CC1=O	CC(=O)NN1[CH]C(C(C)=O)CC1=O + [H]	393
chloro	CC(=O)C1CC(=O)N(Cl)C1	CC(=O)C1[CH]N(Cl)C(=O)C1 + [H]	393
formyl	CC(=O)C1CC(=O)N(C=O)C1	CC(=O)C1[CH]N(C=O)C(=O)C1 + [H]	393
carbamoyl	CC(=O)C1CC(=O)N(C(N)=O)C1	CC(=O)C1[CH]N(C(N)=O)C(=O)C1 + [H]	393
methylsulfonyl	CC(=O)C1CC(=O)N(S(C)(=O)=O)C1	CC(=O)C1[CH]N(S(C)(=O)=O)C(=O)C1 + [H]	393
carboxy	CC(=O)C1CC(=O)N(C(=O)O)C1	CC(=O)C1[CH]N(C(=O)O)C(=O)C1 + [H]	396
nitro	CC(=O)C1CC(=O)N([N+](=O)[O-])C1	CC(=O)C1[CH]N([N+](=O)[O-])C(=O)C1 + [H]	397
fluoro	CC(=O)C1CC(=O)N(F)C1	CC(=O)C1[CH]N(F)C(=O)C1 + [H]	398
methoxycarbonyl	COC(=O)N1CC(C(C)=O)CC1=O	COC(=O)N1[CH]C(C(C)=O)CC1=O + [H]	398
cyano	CC(=O)C1CC(=O)N(C#N)C1	CC(=O)C1[CH]N(C#N)C(=O)C1 + [H]	399
trifluoromethyl	CC(=O)C1CC(=O)N(C(F)(F)F)C1	CC(=O)C1[CH]N(C(F)(F)F)C(=O)C1 + [H]	400

Deprotonation enthalpy:

substituent	molecule	product	deprotonation enthalpy (kJ/mol)
nitro	O=[N+]([O-])C(Br)CO	O=[N+]([O-])[C-](Br)CO	1413
formyl	O=CC(Br)CO	O=C[C-](Br)CO	1449
acetyl	CC(=O)C(Br)CO	CC(=O)[C-](Br)CO	1465
methylsulfonyl	CS(=O)(=O)C(Br)CO	CS(=O)(=O)[C-](Br)CO	1470
cyano	N#CC(Br)CO	N#C[C-](Br)CO	1477
carboxy	O=C(O)C(Br)CO	O=C(O)[C-](Br)CO	1478
methoxycarbonyl	COC(=O)C(Br)CO	COC(=O)[C-](Br)CO	1491
carbamoyl	NC(=O)C(Br)CO	NC(=O)[C-](Br)CO	1500